**Computed geometry (gas phase, Å, at the energy minimum)**

39
C11H19N7O2
C -0.353 0.377 0.861
H 0.301 1.052 0.310
O -1.162 2.730 -0.244
H 1.917 2.081 1.577
H 0.531 -2.617 0.587
H -1.619 3.526 -0.528
N -1.039 -0.767 -4.098
C -1.665 1.060 1.135
H -0.026 0.528 3.004
N 0.631 -2.399 3.176
H -0.881 1.096 -1.410
N -0.559 -0.866 0.125
C -0.350 -2.070 0.918
C 2.193 1.410 2.404
O -0.711 -2.058 -1.788
N 1.777 0.034 2.182
C 2.457 -0.510 1.014
C -0.180 -1.535 2.342
N -1.215 -0.422 -5.392
C -0.988 0.303 -3.283
C 0.328 -0.081 2.170
H 3.530 -0.405 1.163
H -2.368 0.581 1.808
N -2.094 2.160 0.652
H 1.740 1.788 3.319
C -0.698 -0.969 -1.228
H 1.586 -2.061 3.169
H -1.413 1.441 -6.294
H 2.238 -1.568 0.896
C -1.275 0.903 -5.372
N -0.811 0.220 -1.906
H -0.959 -1.722 -3.793
C -1.138 1.425 -4.071
H 3.275 1.443 2.515
H -1.175 -1.466 2.786
H -1.142 2.452 -3.752
H -1.201 -2.743 0.831
H 2.197 0.005 0.078
H 0.322 -2.355 4.137

Structure: CN(C)[C@H]1[C@H](/C=N\O)N(C(=O)Nc2ccn[nH]2)C[C@H]1N

39
C11H19N7O2
H 1.849 1.063 3.443
O -0.035 -2.766 -2.435
H -0.805 -2.988 -2.964
C -1.744 1.982 -2.722
C 1.546 1.390 0.807
H -1.191 -2.193 2.910
N 2.465 0.437 2.939
H -0.048 -0.134 2.423
H 1.482 -3.476 3.215
C -0.045 1.778 -0.991
C 0.595 -0.632 1.673
H -0.875 3.864 -2.462
H 1.052 -1.958 4.030
H 1.131 2.164 1.460
C -3.067 2.731 -4.302
H -3.143 0.574 -3.683
H -0.550 -3.702 2.231
N 0.693 -2.058 1.930
H 2.646 -0.449 1.076
H 3.354 0.913 2.849
H 2.493 -2.036 3.016
H -3.800 2.847 -5.082
H 2.394 1.821 0.279
N -0.540 -1.838 -1.521
C -0.640 -2.631 2.064
H 1.382 -1.812 -0.771
H -1.221 -2.482 1.156
N -2.357 3.781 -3.912
C 1.475 -2.392 3.113
C 0.362 -1.446 -0.713
C -0.018 -0.383 0.278
C 1.915 0.150 1.624
N 0.544 0.903 -0.122
N -1.049 1.250 -1.765
H -1.106 -0.327 0.321
O 0.308 2.949 -1.057
C -2.731 1.562 -3.590
H -1.170 0.249 -1.803
N -1.552 3.296 -2.942

Structure: CN(C)[C@@H]1[C@H](/C=N/O)N(C(=O)Nc2ccn[nH]2)C[C@H]1N

27
C7H16N4
N -1.301 -0.844 -0.890
N -0.119 -1.028 2.577
H 2.067 -0.673 1.647
H -1.688 0.121 0.882
N 2.526 1.216 -0.514
H -0.000 -2.063 0.814
N 1.483 -0.575 0.826
H -2.045 0.828 -1.998
H -0.668 -1.845 -2.598
H 0.567 -1.681 -1.341
C 0.128 -1.030 1.136
C -0.807 -0.129 0.287
C 1.453 0.781 0.317
H -2.788 -0.740 -2.341
H 2.744 0.490 -1.184
C -2.373 -0.121 -1.547
H 0.445 1.600 2.133
H -0.381 -0.109 2.909
C 0.720 1.824 1.113
H 3.360 1.379 0.036
C -0.255 -1.176 -1.845
H -3.164 0.095 -0.831
H 0.976 2.855 0.921
C 0.036 1.092 -0.029
H 0.150 -0.293 -2.360
H -0.888 -1.649 2.794
H -0.178 1.673 -0.914

Structure: CN(C)[C@H]1[C@H](N)N[C@]2(N)C[C@H]12

28
C6H17N5
H 2.807 1.228 0.926
C -2.548 0.634 -0.736
C 1.158 0.650 -0.414
C -0.285 0.536 0.127
H -1.155 -0.495 3.197
N -1.262 0.027 2.337
H 0.690 -0.303 -2.109
H 1.490 0.042 2.769
C 2.048 0.456 0.824
H -2.010 -1.776 -1.618
N 2.713 -0.162 -1.970
H 2.671 0.547 -2.697
N 1.110 0.505 1.953
H -0.612 1.551 0.360
C -1.412 -1.460 -0.763
H -3.057 0.427 0.213
H -1.330 1.006 2.593
N 1.416 -0.383 -1.403
H 0.032 -1.229 1.344
H -0.444 -1.949 -0.820
H 2.549 -0.511 0.722
H 3.008 -1.026 -2.400
C -0.110 -0.151 1.485
H -1.926 -1.783 0.151
H 1.312 1.646 -0.849
N -1.246 -0.013 -0.825
H -2.433 1.711 -0.846
H -3.176 0.275 -1.551

Structure: CN(C)[C@@H]1[C@H](NN)CN[C@H]1N

49
C14H25F2N7S
N -4.393 -0.771 0.505
H 2.676 -2.798 0.605
C 2.512 4.013 1.597
H 0.857 -0.588 1.223
H 0.934 3.678 0.230
H -2.779 2.245 -1.105
C 3.200 -0.825 -1.153
C -2.741 1.222 -0.734
C 1.192 -0.414 0.194
N -5.218 -1.533 1.252
F 3.747 3.515 1.885
H -3.432 0.609 -1.310
H 1.069 -3.250 -1.034
H -1.707 -3.773 -0.695
H -2.932 -1.850 -1.358
H 2.599 1.396 1.002
N -5.506 -1.119 2.416
C 0.212 -2.730 -0.608
C -1.866 -1.772 -1.554
C 3.009 -1.832 1.005
N 2.629 -0.701 0.177
C 0.962 1.083 -0.089
H 4.095 -1.860 1.089
N -3.200 1.244 0.650
N -0.441 1.478 -0.004
F 2.682 5.310 1.230
N 1.707 1.861 0.872
S -4.728 0.370 2.727
H 2.925 0.029 -1.768
H 2.555 3.353 -0.412
C -4.028 0.316 1.161
C 1.903 3.238 0.464
H 0.601 -0.981 -1.783
H -1.014 0.900 -1.914
H 2.888 -1.741 -1.674
C -1.165 -0.790 -0.621
H 2.594 -1.710 2.004
H 4.286 -0.840 -1.069
H 0.166 -2.992 0.451
C -1.318 0.698 -0.880
H -1.731 -1.439 -2.587
H -1.486 -0.994 0.411
H 1.922 3.983 2.510
C 0.301 -1.211 -0.752
H -3.048 2.081 1.180
H 1.276 1.294 -1.125
H -0.930 -3.622 -2.256
C -1.115 -3.103 -1.317
H -0.721 1.323 0.960

Structure: CN(C)[C@H]1[C@H](NCC(F)F)N[C@H](CNc2nnns2)[C@H]2CCC[C@@H]21